# Conformers (calculated, isolated molecules, atoms numbered as in the SMILES, hydrogens last, machine-learned potential, ±0.1 kcal/mol)

## CP(C)[C@H]1C[N@@]1OC(F)(F)F

conformer: shape, energy above the lowest (kcal/mol)
1: C1-P2-C4-C5 106°; C5-N6-O7-C8 -158°; N6-O7-C8-F9 61°, 0.00
2: C1-P2-C4-C5 6°; C5-N6-O7-C8 -169°; N6-O7-C8-F9 -59°, 1.22
3: C1-P2-C4-C5 -131°; C5-N6-O7-C8 -150°; N6-O7-C8-F9 -180°, 1.53

## CP(C)[N@]1C[C@@H]1C(F)(F)F

1: C1-P2-N4-C5 168°; C5-C6-C7-F8 -16°, 0.00
2: C1-P2-N4-C5 71°; C5-C6-C7-F8 -20°, 2.14

19
CP(C)[N@]1C[C@@H]1C(F)(F)F conformer 1, 0.00 kcal/mol
C -1.62 0.87 -1.23
P -0.67 0.85 0.33
C -1.99 0.33 1.47
N 0.04 -0.74 0.15
C 1.12 -1.11 1.06
C 1.37 -0.95 -0.38
C 2.25 0.16 -0.88
F 2.46 1.13 0.01
F 3.45 -0.34 -1.23
F 1.73 0.73 -1.98
H -2.17 -0.06 -1.36
H -0.94 1.01 -2.07
H -2.31 1.71 -1.20
H -2.70 1.15 1.59
H -2.51 -0.55 1.09
H -1.57 0.11 2.45
H 1.52 -0.34 1.72
H 1.06 -2.11 1.48
H 1.47 -1.83 -1.02

19
CP(C)[N@]1C[C@@H]1C(F)(F)F conformer 2, 2.14 kcal/mol
C -1.73 0.40 -0.95
P -0.38 1.54 -0.42
C -0.91 1.78 1.31
N 1.03 0.63 -0.09
C 1.93 -0.07 -0.96
C 1.42 -0.70 0.29
C 0.52 -1.89 0.21
F -0.08 -2.03 -0.98
F 1.23 -3.01 0.43
F -0.44 -1.85 1.14
H -1.95 -0.39 -0.23
H -1.50 -0.04 -1.92
H -2.61 1.03 -1.07
H -1.88 2.28 1.31
H -1.01 0.83 1.83
H -0.20 2.42 1.82
H 1.55 -0.47 -1.89
H 2.95 0.29 -0.99
H 2.07 -0.76 1.16

## CP(C)[N@]1C[C@@H]1C(N)=O

1: C1-P2-N4-C5 159°; C5-C6-C7-N8 -37°; C6-C7-N8-H19 -174°, 0.00
2: C1-P2-N4-C5 164°; C5-C6-C7-N8 36°; C6-C7-N8-H19 -11°, 1.44
3: C1-P2-N4-C5 -87°; C5-C6-C7-N8 -176°; C6-C7-N8-H19 174°, 1.73
4: C1-P2-N4-C5 81°; C5-C6-C7-N8 171°; C6-C7-N8-H19 -5°, 2.86

## CP(C)[N@]1C[C@H]1CC#N

1: C1-P2-N4-C5 -98°; C5-C6-C7-C8 149°, 0.00
2: C1-P2-N4-C5 -97°; C5-C6-C7-C8 -89°, 0.64